Tautomers, calculated (isolated molecules, 298.15 K, ±2 kJ/mol)

{"tautomer_a": "COC(=O)COC(=O)CC1CC1", "tautomer_b": "COC(O)=COC(O)=CC1CC1", "delta_h_a_to_b_kj_per_mol": 231, "delta_g_a_to_b_kj_per_mol": 230, "b_at_equilibrium": "<1"}
{"tautomer_a": "COC(=O)COC(=O)CC1CC1", "tautomer_b": "COC(=O)COC(O)=CC1CC1", "delta_h_a_to_b_kj_per_mol": 103, "delta_g_a_to_b_kj_per_mol": 104, "b_at_equilibrium": "<1"}
{"tautomer_a": "COC(=O)COC(=O)CC1CC1", "tautomer_b": "COC(O)=COC(=O)CC1CC1", "delta_h_a_to_b_kj_per_mol": 115, "delta_g_a_to_b_kj_per_mol": 115, "b_at_equilibrium": "<1"}